# Conformers (calculated, isolated molecules, atoms numbered as in the SMILES, hydrogens last, ±0.004 eV)

## C[C@H](C[N+](=O)[O-])OC(=O)C[Si](C)(C)C

conformer: shape | relative energy (eV)
- 1: C1-C2-C3-N4 180°; C2-C3-N4-O5 134°; C1-C2-O7-C8 -85°; C2-O7-C8-O9 2°; O7-C8-C10-Si11 81° | 0.000
- 2: C1-C2-C3-N4 179°; C2-C3-N4-O5 -51°; C1-C2-O7-C8 -82°; C2-O7-C8-O9 2°; O7-C8-C10-Si11 -93° | 0.042
- 3: C1-C2-C3-N4 -62°; C2-C3-N4-O5 87°; C1-C2-O7-C8 -160°; C2-O7-C8-O9 1°; O7-C8-C10-Si11 -94° | 0.051
- 4: C1-C2-C3-N4 60°; C2-C3-N4-O5 49°; C1-C2-O7-C8 -160°; C2-O7-C8-O9 -2°; O7-C8-C10-Si11 96° | 0.074
- 5: C1-C2-C3-N4 -60°; C2-C3-N4-O5 81°; C1-C2-O7-C8 -82°; C2-O7-C8-O9 -2°; O7-C8-C10-Si11 -92° | 0.088

## C[C@H](C[N+](=O)[O-])OC(=O)Cc1ccc(F)cc1

- 1: C1-C2-C3-N4 -65°; C2-C3-N4-O5 -91°; C1-C2-O7-C8 -161°; C2-O7-C8-O9 1°; O7-C8-C10-C11 -73° | 0.000
- 2: C1-C2-C3-N4 -65°; C2-C3-N4-O5 -92°; C1-C2-O7-C8 -160°; C2-O7-C8-O9 1°; O7-C8-C10-C11 -65° | 0.002
- 3: C1-C2-C3-N4 -66°; C2-C3-N4-O5 88°; C1-C2-O7-C8 -162°; C2-O7-C8-O9 4°; O7-C8-C10-C11 -47° | 0.006
- 4: C1-C2-C3-N4 -68°; C2-C3-N4-O5 -91°; C1-C2-O7-C8 -165°; C2-O7-C8-O9 5°; O7-C8-C10-C11 -172° | 0.014
- 5: C1-C2-C3-N4 -68°; C2-C3-N4-O5 87°; C1-C2-O7-C8 -166°; C2-O7-C8-O9 6°; O7-C8-C10-C11 172° | 0.014

## C[C@H](C[SiH3])OC(=O)CB(O)O

- 1: C1-C2-C3-Si4 64°; C1-C2-O5-C6 -157°; C2-O5-C6-O7 0°; O5-C6-C8-B9 146°; C6-C8-B9-O10 21°; hydrogen bond O10-H···O7 1.92 Å | 0.000
- 2: C1-C2-C3-Si4 -173°; C1-C2-O5-C6 -82°; C2-O5-C6-O7 -1°; O5-C6-C8-B9 -137°; C6-C8-B9-O10 156°; hydrogen bond O11-H···O7 1.96 Å | 0.129
- 3: C1-C2-C3-Si4 -73°; C1-C2-O5-C6 -82°; C2-O5-C6-O7 0°; O5-C6-C8-B9 139°; C6-C8-B9-O10 25°; hydrogen bond O10-H···O7 1.95 Å | 0.159
- 4: C1-C2-C3-Si4 -171°; C1-C2-O5-C6 -80°; C2-O5-C6-O7 -3°; O5-C6-C8-B9 -83°; C6-C8-B9-O10 0° | 0.302
- 5: C1-C2-C3-Si4 -76°; C1-C2-O5-C6 -80°; C2-O5-C6-O7 -4°; O5-C6-C8-B9 -84°; C6-C8-B9-O10 -179° | 0.329

## C[C@H](C[SiH3])OC(=O)CBr

- 1: C1-C2-C3-Si4 65°; C1-C2-O5-C6 -159°; C2-O5-C6-O7 6°; O5-C6-C8-Br9 82° | 0.000
- 2: C1-C2-C3-Si4 -171°; C1-C2-O5-C6 -79°; C2-O5-C6-O7 -4°; O5-C6-C8-Br9 -80° | 0.007
- 3: C1-C2-C3-Si4 -172°; C1-C2-O5-C6 -81°; C2-O5-C6-O7 3°; O5-C6-C8-Br9 78° | 0.008
- 4: C1-C2-C3-Si4 66°; C1-C2-O5-C6 -155°; C2-O5-C6-O7 -3°; O5-C6-C8-Br9 -76° | 0.011
- 5: C1-C2-C3-Si4 66°; C1-C2-O5-C6 -79°; C2-O5-C6-O7 -5°; O5-C6-C8-Br9 -79° | 0.016

## C[C@H](C[SiH3])OC(=O)CC(F)(F)F

- 1: C1-C2-C3-Si4 66°; C1-C2-O5-C6 -159°; C2-O5-C6-O7 4°; O5-C6-C8-C9 60°; C6-C8-C9-F10 -74° | 0.000
- 2: C1-C2-C3-Si4 66°; C1-C2-O5-C6 -157°; C2-O5-C6-O7 0°; O5-C6-C8-C9 178°; C6-C8-C9-F10 -180° | 0.003
- 3: C1-C2-C3-Si4 66°; C1-C2-O5-C6 -157°; C2-O5-C6-O7 -2°; O5-C6-C8-C9 -82°; C6-C8-C9-F10 65° | 0.006
- 4: C1-C2-C3-Si4 65°; C1-C2-O5-C6 -81°; C2-O5-C6-O7 -3°; O5-C6-C8-C9 -87°; C6-C8-C9-F10 62° | 0.013
- 5: C1-C2-C3-Si4 66°; C1-C2-O5-C6 -83°; C2-O5-C6-O7 3°; O5-C6-C8-C9 88°; C6-C8-C9-F10 -63° | 0.018

## C[C@H](C[SiH3])OC(=O)CC(N)=O

- 1: C1-C2-C3-Si4 64°; C1-C2-O5-C6 -157°; C2-O5-C6-O7 0°; O5-C6-C8-C9 145°; C6-C8-C9-N10 35°; hydrogen bond N10-H···O7 2.00 Å | 0.000
- 2: C1-C2-C3-Si4 -171°; C1-C2-O5-C6 -83°; C2-O5-C6-O7 1°; O5-C6-C8-C9 -148°; C6-C8-C9-N10 -30°; hydrogen bond N10-H···O7 1.99 Å | 0.007
- 3: C1-C2-C3-Si4 -79°; C1-C2-O5-C6 -163°; C2-O5-C6-O7 2°; O5-C6-C8-C9 -152°; C6-C8-C9-N10 -27°; hydrogen bond N10-H···O7 1.98 Å | 0.008
- 4: C1-C2-C3-Si4 63°; C1-C2-O5-C6 -82°; C2-O5-C6-O7 1°; O5-C6-C8-C9 -144°; C6-C8-C9-N10 -34°; hydrogen bond N10-H···O7 2.00 Å | 0.013